Calculated forces (±9 meV/Å), one bond to hydrogen stretched or pressed. Atoms in the order of the SMILES, hydrogens last

molecule,bond,relaxed length (Å),length (Å),"force on H, away from its neighbour (meV/Å)",energy above the relaxed shape (meV)
N#CCc1ccc(-c2ccco2)s1,C9–H18,1.076,0.990,4004,158
C=CO[C@H](/C=C/CC#N)CCl,C5–H16,1.086,1.194,-2734,164
COC(=O)[C@H]1CC[C@@H](SC)C1,C1–H13,1.087,0.958,6396,364